Distorted molecules, calculated positions (Å) and forces (eV/Å, ±0.009). Atoms in the order of the SMILES, hydrogens last

OCc1ncccc1OC(F)(F)F

Energy above the relaxed shape: 1.487 eV

O1: at (1.317, -2.026, 2.086); force (-0.045, -0.003, -0.006)
C2: at (0.196, -1.550, 1.392); force (0.050, 0.005, 0.005)
C3: at (0.581, -0.545, 0.335); force (-0.087, -0.036, 0.013)
N4: at (1.871, -0.235, 0.241); force (-0.022, 0.020, -0.020)
C5: at (2.256, 0.645, -0.690); force (0.031, -0.008, 0.017)
C6: at (1.376, 1.245, -1.576); force (0.007, -0.031, 0.025)
C7: at (0.026, 0.920, -1.495); force (-0.095, 0.017, -0.064)
C8: at (-0.360, 0.027, -0.517); force (0.454, 0.144, -0.056)
O9: at (-1.683, -0.404, -0.406); force (-0.956, 1.350, -0.147)
C10: at (-2.557, 0.471, 0.138); force (-0.103, 0.841, -0.727)
F11: at (-3.717, -0.140, 0.250); force (0.605, 1.218, -0.594)
F12: at (-2.169, 0.887, 1.342); force (-0.401, 0.574, -1.386)
F13: at (-2.771, 1.886, -0.843); force (0.625, -4.073, 2.862)
H14: at (2.077, -1.551, 1.724); force (0.009, 0.012, -0.006)
H15: at (-0.506, -1.080, 2.086); force (0.002, 0.000, 0.023)
H16: at (-0.330, -2.379, 0.913); force (-0.003, -0.026, -0.002)
H17: at (3.314, 0.868, -0.723); force (-0.019, -0.004, 0.004)
H18: at (1.735, 1.942, -2.317); force (-0.013, -0.007, 0.007)
H19: at (-0.704, 1.346, -2.167); force (-0.035, 0.008, 0.050)

CS[C@H]1N[C@H]1O

Energy above the relaxed shape: 0.209 eV

C1: at (0.383, 0.521, -2.071); force (-1.678, 0.630, 1.939)
S2: at (-0.226, -0.905, -1.134); force (-0.657, -0.391, -1.012)
C3: at (0.433, -0.573, 0.433); force (1.083, 0.215, 0.593)
N4: at (0.073, 0.738, 1.010); force (0.319, 0.189, 0.997)
C5: at (-0.442, -0.489, 1.622); force (-1.496, 0.772, -2.715)
O6: at (-1.800, -0.721, 1.503); force (0.455, -0.237, 1.473)
H7: at (1.419, 0.489, -2.123); force (1.848, -0.064, -0.369)
H8: at (-0.093, 0.500, -3.014); force (-0.295, -0.090, -0.975)
H9: at (0.067, 1.430, -1.521); force (0.189, -0.473, -0.365)
H10: at (1.452, -0.913, 0.569); force (0.032, 0.024, 0.132)
H11: at (0.834, 1.111, 1.598); force (-0.388, -0.215, -0.548)
H12: at (-0.095, -0.790, 2.538); force (0.807, -0.624, 1.976)
H13: at (-2.058, -0.523, 0.620); force (-0.221, 0.263, -1.125)

CN(/C=C/[Si](C)(C)C)CCCl

Energy above the relaxed shape: 4.937 eV

C1: at (0.465, -1.926, 2.072); force (-11.037, -7.982, -1.148)
N2: at (-0.828, -1.566, 1.317); force (4.000, 2.001, 1.971)
C3: at (-0.548, -0.476, 0.593); force (-3.383, 1.955, -3.768)
C4: at (0.538, 0.263, 0.372); force (0.351, 2.064, -0.472)
Si5: at (0.668, 1.892, -0.625); force (-0.967, -2.790, -2.095)
C6: at (-0.911, 2.056, -1.683); force (-1.209, 1.614, 5.343)
C7: at (2.160, 1.741, -1.832); force (-1.808, -6.666, 4.902)
C8: at (0.950, 3.325, 0.374); force (-0.378, 2.487, 2.932)
C9: at (-1.824, -2.464, 0.906); force (7.164, -4.720, 0.206)
C10: at (-1.137, -3.341, -0.225); force (-9.570, 3.804, -1.808)
Cl11: at (-2.516, -4.521, -0.916); force (1.395, 0.781, 0.740)
H12: at (1.096, -2.357, 1.505); force (4.978, -2.016, -4.239)
H13: at (0.682, -1.219, 2.630); force (2.272, 6.196, 5.319)
H14: at (-0.050, -2.908, 2.548); force (1.796, 2.137, 0.421)
H15: at (-1.435, -0.129, -0.084); force (1.160, -0.758, 1.273)
H16: at (1.414, 0.136, 0.925); force (1.443, -0.758, 0.977)
H17: at (-1.863, 2.342, -0.975); force (2.138, -1.016, -1.647)
H18: at (-1.106, 1.261, -2.281); force (-0.728, -2.372, -1.681)
H19: at (-0.771, 2.913, -2.228); force (0.265, 2.086, -1.715)
H20: at (2.301, 2.493, -2.394); force (0.906, 5.460, -4.350)
H21: at (3.019, 1.620, -1.168); force (0.188, -0.086, -0.176)
H22: at (2.023, 0.767, -2.382); force (0.283, 1.110, 0.298)
H23: at (1.054, 4.273, -0.119); force (0.073, 0.329, -1.126)
H24: at (1.932, 3.279, 0.897); force (-0.785, -0.287, 0.188)
H25: at (0.099, 3.631, 1.092); force (1.379, -1.046, -0.611)
H26: at (-2.551, -1.936, 0.607); force (-5.767, 3.384, -2.471)
H27: at (-2.021, -3.082, 1.727); force (-0.891, -1.003, 1.095)
H28: at (-0.423, -3.862, 0.077); force (6.030, -4.530, 2.462)
H29: at (-0.991, -2.738, -1.075); force (0.701, 0.623, -0.822)

C=C(CC#N)CO/C=C\N(C)C

Energy above the relaxed shape: 0.344 eV

C1: at (1.898, -0.626, 2.634); force (-0.031, -0.002, 0.016)
C2: at (1.296, 0.226, 1.808); force (-0.032, -0.063, -0.020)
C3: at (-0.169, 0.585, 1.881); force (0.040, -0.011, 0.007)
C4: at (-0.874, -0.102, 2.957); force (-0.044, -0.038, 0.063)
N5: at (-1.417, -0.659, 3.813); force (0.031, 0.037, -0.058)
C6: at (2.045, 0.923, 0.707); force (0.517, 0.881, 1.112)
O7: at (1.354, 0.998, -0.482); force (-1.029, -3.818, -2.418)
C8: at (1.192, -0.416, -0.990); force (0.015, 2.307, 0.461)
C9: at (0.023, -0.885, -1.437); force (-0.055, 0.561, 0.196)
N10: at (-1.193, -0.183, -1.452); force (0.092, -0.179, -0.088)
C11: at (-1.168, 1.093, -2.157); force (0.004, 0.049, -0.012)
C12: at (-2.308, -1.008, -1.888); force (-0.033, -0.003, 0.010)
H13: at (2.946, -0.862, 2.509); force (0.018, 0.000, -0.004)
H14: at (1.369, -1.102, 3.448); force (0.006, -0.001, 0.006)
H15: at (-0.281, 1.662, 2.024); force (0.000, 0.007, -0.013)
H16: at (-0.654, 0.344, 0.931); force (-0.001, 0.009, 0.005)
H17: at (2.152, 1.986, 0.922); force (0.341, 0.053, 0.593)
H18: at (3.041, 0.485, 0.598); force (0.029, -0.052, -0.047)
H19: at (2.083, -1.032, -0.995); force (0.076, 0.317, 0.100)
H20: at (0.006, -1.908, -1.793); force (0.024, -0.040, 0.061)
H21: at (-1.042, 0.951, -3.239); force (-0.003, -0.005, 0.017)
H22: at (-2.111, 1.608, -1.985); force (0.010, -0.007, 0.007)
H23: at (-0.356, 1.706, -1.785); force (0.015, 0.012, 0.013)
H24: at (-3.236, -0.460, -1.739); force (0.019, -0.015, 0.002)
H25: at (-2.233, -1.280, -2.949); force (-0.008, 0.002, -0.017)
H26: at (-2.349, -1.918, -1.293); force (-0.002, 0.000, 0.004)